Computed electron affinities of radicals (gas phase, 298.15 K, ±1.8 kJ/mol):

radical            anion               electron affinity (kJ/mol)
C#CCC[NH]          C#CCC[NH-]          93.3
c1nc2c(o1)[N]C2    c1nc2c(o1)[N-]C2    149.7
[CH2]C(=O)NCN=C=N  [CH2-]C(=O)NCN=C=N  187.9
CSCS[CH]C=O        CSCS[CH-]C=O        202.0
CS(=O)[CH]CC#N     CS(=O)[CH-]CC#N     205.8
CC(CN)CC[O]        CC(CN)CC[O-]        215.3
[CH2]S(=O)CCC#N    [CH2-]S(=O)CCC#N    215.5
CS(=O)C[CH]C#N     CS(=O)C[CH-]C#N     216.0
[CH2]C(=O)CC=CC#N  [CH2-]C(=O)CC=CC#N  226.4
CC(=O)[CH]C=CC#N   CC(=O)[CH-]C=CC#N   251.5
N#C[C]1C=CC=C1     N#C[c-]1cccc1       268.7
[C]#CCCN           [C-]#CCCN           292.0
CC(=O)[N]CN=C=N    CC(=O)[N-]CN=C=N    300.4
FC(F)C1=NN=C[N]1   FC(F)c1nnc[n-]1     387.5